# Computed proton affinities of CC(=O)Nc1ccc2cc(N(C)C)oc2c1 (isolated molecules, 298.15 K, from a machine-learned potential, ±0.03 eV)

ion formed: atom, proton affinity (eV)
- CC(=[OH+])Nc1ccc2cc(N(C)C)oc2c1: O, 9.650
- CC(=O)Nc1ccc2cc([NH+](C)C)oc2c1: N, 9.491